**Geometry, computed (gas phase, Å, at the energy minimum)**

CP(C)/C=C/CS, C5H11PS

Rotational constants (GHz): 4.394, 0.626, 0.582

18
CP(C)/C=C/CS
C -1.9977 -0.0396 1.6843
P -0.4877 0.8800 1.1763
C -1.2739 2.0694 0.0140
C 0.1643 -0.3040 -0.0331
C 1.4341 -0.7214 -0.0089
C 2.0086 -1.6836 -0.9920
S 3.3711 -0.9502 -1.9506
H -1.7119 -0.9033 2.2824
H -2.6235 0.6070 2.2986
H -2.5764 -0.3776 0.8232
H -1.9035 1.5661 -0.7214
H -1.8858 2.7716 0.5798
H -0.5013 2.6345 -0.5047
H -0.5048 -0.6887 -0.8028
H 2.1125 -0.3372 0.7455
H 1.2440 -2.0643 -1.6653
H 2.4698 -2.5309 -0.4842
H 2.6620 0.0722 -2.4411

CC(=O)CC(C)(C)n1nnc(O)c1[N+](=O)[O-], C8H12N4O4

Rotational constants (GHz): 0.876, 0.426, 0.333

28
CC(=O)CC(C)(C)n1nnc(O)c1[N+](=O)[O-]
C 0.6603 2.3471 2.6351
C -0.1039 1.9188 1.4140
O -0.2369 2.6385 0.4503
C -0.7293 0.5329 1.4983
C -0.8740 -0.2681 0.1991
C -1.8065 0.4321 -0.7855
C -1.3822 -1.6619 0.5599
N 0.4948 -0.4018 -0.3876
N 1.5252 0.0536 0.3121
N 2.6483 -0.1136 -0.3508
C 2.3476 -0.6854 -1.5230
O 3.2764 -0.9834 -2.4140
C 0.9747 -0.8890 -1.5754
N 0.3102 -1.5722 -2.6159
O -0.8610 -1.8951 -2.5093
O 1.0101 -1.8287 -3.6058
H 0.0760 2.1633 3.5373
H 0.9215 3.3977 2.5614
H 1.5656 1.7429 2.6994
H -0.1816 -0.0516 2.2359
H -1.7428 0.6657 1.8876
H -2.7518 0.6195 -0.2771
H -1.3938 1.3871 -1.0925
H -2.0067 -0.1936 -1.6485
H -1.5103 -2.2752 -0.3266
H -2.3477 -1.5662 1.0550
H -0.6910 -2.1535 1.2437
H 2.8086 -1.3598 -3.1772

CCCOC(=O)NC[N+](=O)[O-], C5H10N2O4

Rotational constants (GHz): 2.311, 0.523, 0.476

21
CCCOC(=O)NC[N+](=O)[O-]
C -3.2180 -1.3303 -0.0770
C -2.0471 -0.3612 0.0051
C -1.2218 -0.4161 -1.2607
O -0.1141 0.5050 -1.2055
C 0.9603 0.0523 -0.5543
O 1.0923 -1.0463 -0.0761
N 1.9409 1.0201 -0.5346
C 3.0195 0.8434 0.3469
N 2.6603 1.1474 1.8021
O 3.5553 0.9561 2.6053
O 1.5441 1.5611 2.0501
H -3.8642 -1.1000 -0.9245
H -2.8665 -2.3554 -0.1921
H -3.8243 -1.2856 0.8251
H -1.4084 -0.6125 0.8514
H -2.4034 0.6588 0.1532
H -1.7983 -0.0945 -2.1246
H -0.8355 -1.4186 -1.4330
H 1.6349 1.9549 -0.7405
H 3.3487 -0.1891 0.3587
H 3.8452 1.5105 0.1247

CP(C)[C@@](N)(C#N)COC(F)(F)F, C6H10F3N2OP

Rotational constants (GHz): 1.318, 0.364, 0.354

23
CP(C)[C@@](N)(C#N)COC(F)(F)F
C -0.3824 1.1143 -2.1830
P 0.8841 1.3250 -0.8737
C 0.3930 2.9613 -0.2239
C 0.1716 0.2265 0.4896
N 0.9907 0.4700 1.6705
C -1.2127 0.6132 0.7799
N -2.3118 0.9413 0.9340
C 0.1942 -1.2205 0.0043
O -0.1986 -2.0349 1.1171
C -0.2342 -3.3528 0.8724
F 0.9561 -3.8286 0.4870
F -1.1024 -3.6689 -0.0921
F -0.5921 -3.9703 1.9800
H -1.3969 1.2258 -1.7981
H -0.2780 0.1502 -2.6777
H -0.2062 1.8868 -2.9313
H -0.6850 3.0440 -0.0871
H 0.7260 3.7179 -0.9336
H 0.8933 3.1319 0.7267
H 1.9619 0.2859 1.4467
H 0.7203 -0.1611 2.4152
H 1.2079 -1.4812 -0.3014
H -0.4989 -1.3759 -0.8215